# Reaction enthalpies from bond strengths (computed, isolated molecules, 298.15 K, bond dissociation enthalpies in kcal/mol, from a machine-learned potential, ±0.5 kcal/mol)

CCCC=CCOS(=O)(=O)O + ammonia, N → methylamine, CN + CCC=CCOS(=O)(=O)O: ΔH 11.4 kcal/mol
  broken: C-C in CCCC=CCOS(=O)(=O)O 90.3, N-H in ammonia, N 107.2
  formed: C-N in methylamine, CN 84.2, C-H in CCC=CCOS(=O)(=O)O 101.9

C=CC=CC=CC1CCC1 + hydrogen peroxide, OO → OC=CC1CCC1 + C=CC=CO: ΔH -50.4 kcal/mol
  broken: C-C in C=CC=CC=CC1CCC1 118.6, O-O in hydrogen peroxide, OO 50.1
  formed: C-O in OC=CC1CCC1 109.1, C-O in C=CC=CO 110.0

CC(C)C1CCCC(S)C1 + methane, C → methanethiol, CS + isopropylcyclohexane, CC(C)C1CCCCC1: ΔH 6.6 kcal/mol
  broken: S-C in CC(C)C1CCCC(S)C1 75.0, C-H in methane, C 104.7
  formed: S-C in methanethiol, CS 74.4, C-H in isopropylcyclohexane, CC(C)C1CCCCC1 98.7

CCc1cc(C(=O)OC)on1 + hydrogen sulfide, S → COC(=O)c1cc(S)no1 + ethane, CC: ΔH 7.2 kcal/mol
  broken: C-C in CCc1cc(C(=O)OC)on1 109.6, S-H in hydrogen sulfide, S 90.9
  formed: C-S in COC(=O)c1cc(S)no1 92.3, C-H in ethane, CC 101.0

CCc1ccncc1C + methane, C → CCc1ccncc1CC + hydrogen, [H][H]: ΔH 13.0 kcal/mol
  broken: C-H in CCc1ccncc1C 89.8, C-H in methane, C 104.7
  formed: C-C in CCc1ccncc1CC 77.4, H-H in hydrogen, [H][H] 104.1

CC(CS)c1ccccc1 + ammonia, N → NCS + ethylbenzene, CCc1ccccc1: ΔH 10.0 kcal/mol
  broken: C-C in CC(CS)c1ccccc1 71.3, N-H in ammonia, N 107.2
  formed: C-N in NCS 81.1, C-H in ethylbenzene, CCc1ccccc1 87.4

CC(CCC=O)C(N)=O + ammonia, N → NCC=O + CC(C)C(N)=O: ΔH 10.9 kcal/mol
  broken: C-C in CC(CCC=O)C(N)=O 85.1, N-H in ammonia, N 107.2
  formed: C-N in NCC=O 79.3, C-H in CC(C)C(N)=O 102.1